Geometry and vibrations, computed (gas phase, Å, at the energy minimum)

C[C@H](NN)[C@H]1N[C@@H](Br)[C@H](F)C[C@H]1C(=O)[C@@H]1CCCS[C@@H]1F, C13H22BrF2N3OS

43
C[C@H](NN)[C@H]1N[C@@H](Br)[C@H](F)C[C@H]1C(=O)[C@@H]1CCCS[C@@H]1F C13H22BrF2N3OS
N 0.72 0.20 -3.10
H -0.10 -0.32 -3.38
C -1.38 -2.09 -1.11
C 2.38 2.41 -1.78
H -2.54 -2.51 0.64
C 1.56 1.28 -1.15
H 0.98 0.81 -3.86
H 1.29 1.17 3.01
H 3.31 2.57 -1.22
H -3.27 -3.09 -0.84
H -0.76 2.27 -0.06
H -1.82 -4.96 -1.03
H 1.33 -2.56 0.98
H -1.91 -1.20 -1.46
H -0.07 0.05 3.11
H 2.16 0.37 -1.12
N 0.37 0.94 -1.93
C -0.11 3.14 1.62
F -0.59 2.55 3.86
H -1.60 1.76 2.31
H 1.81 3.33 -1.78
H -0.11 1.80 -2.18
C -0.59 2.05 2.56
H 1.54 -0.30 1.15
H 0.81 3.59 2.00
N 0.11 2.66 0.27
C -2.32 -2.98 -0.32
Br -1.41 4.59 1.57
H 2.01 2.04 0.78
C 0.36 0.86 2.52
C 0.70 0.39 1.10
C 1.14 1.62 0.27
F -0.39 -2.41 1.98
C -0.19 -1.63 -0.28
H 0.67 -1.46 -0.93
O -1.60 0.13 0.53
H 2.66 2.16 -2.80
H -1.02 -2.63 -1.99
S 0.05 -4.36 0.27
H -2.25 -4.90 0.68
C 0.27 -2.66 0.77
C -0.48 -0.32 0.45
C -1.74 -4.37 -0.11

Vibrational wavenumbers, cm⁻¹: 28, 36, 39, 61, 68, 84, 105, 109, 119, 136, 153, 182, 189, 195, 225, 232, 240, 259, 274, 282, 310, 322, 342, 354, 360, 391, 426, 442, 461, 476, 510, 525, 562, 646, 681, 685, 696, 749, 778, 810, 817, 832, 848, 861, 872, 902, 933, 939, 957, 964, 978, 980, 1009, 1020, 1042, 1055, 1070, 1076, 1084, 1097, 1109, 1140, 1147, 1153, 1162, 1177, 1185, 1190, 1204, 1229, 1246, 1262, 1274, 1280, 1294, 1308, 1314, 1320, 1327, 1339, 1343, 1350, 1362, 1367, 1376, 1383, 1392, 1395, 1407, 1417, 1424, 1484, 1492, 1493, 1497, 1501, 1507, 1507, 1516, 1674, 1757, 3022, 3035, 3037, 3039, 3050, 3056, 3057, 3061, 3063, 3086, 3089, 3106, 3106, 3109, 3112, 3121, 3125, 3129, 3452, 3465, 3469, 3568
Zero-point energy: 942.3 kJ/mol
Entropy at 298.15 K (vibrations below 60 cm^-1 counted as 60): 646.9 J/(mol K)
Rotational constants (GHz): 0.379, 0.130, 0.113

C=C(C)[C@H](C=O)/C=C/[N+](=O)[O-], C7H9NO3

20
C=C(C)[C@H](C=O)/C=C/[N+](=O)[O-] C7H9NO3
H -2.67 1.26 -1.75
H -2.41 1.78 0.01
C 1.13 1.79 0.03
C 0.28 -1.25 1.76
H -0.53 1.15 1.17
O 0.49 -3.08 3.09
N 0.88 -2.54 2.06
H 1.44 -0.97 0.05
H -0.46 -0.96 2.49
C -0.29 -0.03 -2.08
C -2.04 1.28 -0.87
C 0.06 0.76 0.34
C -0.84 0.68 -0.88
H 0.75 2.83 -0.06
O 1.71 -3.01 1.30
H -0.19 -1.10 -1.88
C 0.66 -0.56 0.69
H 0.70 0.34 -2.34
H -0.94 0.10 -2.94
O 2.29 1.54 -0.17

Vibrational wavenumbers, cm⁻¹: 31, 51, 60, 74, 117, 133, 196, 214, 259, 316, 321, 429, 468, 506, 557, 694, 714, 725, 760, 815, 871, 912, 927, 979, 987, 1002, 1013, 1056, 1082, 1161, 1221, 1247, 1298, 1304, 1351, 1392, 1410, 1422, 1456, 1490, 1503, 1593, 1699, 1714, 1780, 2945, 3035, 3059, 3097, 3138, 3147, 3208, 3238, 3246
Zero-point energy: 403.2 kJ/mol
Entropy at 298.15 K (vibrations below 60 cm^-1 counted as 60): 456.7 J/(mol K)
Rotational constants (GHz): 1.719, 0.586, 0.525

C=C(C)[C@H](C=O)/C=C\[N+](=O)[O-], C7H9NO3

20
C=C(C)[C@H](C=O)/C=C\[N+](=O)[O-] C7H9NO3
N -2.60 -0.20 -1.04
C -1.05 0.50 0.76
H 0.46 -1.75 1.28
O -1.77 0.01 -1.92
C 1.06 1.80 0.71
H -3.07 -0.14 1.00
H 2.11 -1.53 -1.72
C 1.03 -0.42 -0.30
H -0.08 1.25 -0.99
H 2.07 -2.05 0.62
C -2.24 0.06 0.35
H 1.19 -0.06 -2.37
O 0.92 2.12 1.86
C 1.36 -1.27 0.89
H 1.89 2.19 0.11
C 1.47 -0.67 -1.53
O -3.73 -0.62 -1.22
H 1.79 -0.68 1.70
C 0.17 0.81 -0.03
H -0.96 0.64 1.83

Vibrational wavenumbers, cm⁻¹: 24, 41, 67, 70, 147, 182, 189, 219, 248, 343, 366, 418, 485, 529, 584, 682, 706, 726, 778, 818, 842, 918, 932, 943, 991, 1001, 1025, 1056, 1079, 1120, 1236, 1244, 1296, 1302, 1379, 1400, 1416, 1420, 1456, 1490, 1502, 1586, 1700, 1704, 1777, 2952, 3032, 3092, 3104, 3135, 3150, 3174, 3242, 3254
Zero-point energy: 404.2 kJ/mol
Entropy at 298.15 K (vibrations below 60 cm^-1 counted as 60): 449.0 J/(mol K)
Rotational constants (GHz): 1.659, 0.741, 0.619

CN(C)[C@H]1CC[C@H]1Cl, C6H12ClN

20
CN(C)[C@H]1CC[C@H]1Cl C6H12ClN
H 1.86 -0.39 1.53
C 0.36 0.04 -0.10
H -0.51 0.59 2.30
H -1.63 0.53 -1.71
H -2.65 1.35 -0.52
C 0.59 -0.98 -1.24
C -0.97 1.17 1.50
H 0.96 0.93 -0.37
H -1.12 2.09 -1.02
C 1.18 -0.86 0.83
H -0.43 2.12 1.39
H -2.00 1.39 1.78
N -0.98 0.40 0.27
H 2.71 -1.05 -0.74
H 0.52 -1.55 1.36
C 1.78 -1.53 -0.43
Cl -0.71 -2.19 -1.37
H 1.90 -2.61 -0.42
H 0.77 -0.61 -2.24
C -1.62 1.14 -0.80

Vibrational wavenumbers, cm⁻¹: 93, 123, 149, 228, 257, 261, 319, 353, 377, 470, 542, 644, 706, 750, 905, 932, 944, 991, 1018, 1071, 1074, 1113, 1129, 1131, 1186, 1200, 1244, 1253, 1270, 1274, 1285, 1317, 1330, 1384, 1441, 1471, 1478, 1493, 1499, 1501, 1507, 1518, 2893, 2932, 2938, 3075, 3079, 3081, 3082, 3128, 3129, 3131, 3139, 3151
Zero-point energy: 460.5 kJ/mol
Entropy at 298.15 K (vibrations below 60 cm^-1 counted as 60): 381.2 J/(mol K)
Rotational constants (GHz): 2.382, 1.398, 1.044

CN(C)[C@H]1CC[C@@H]1Cl, C6H12ClN

20
CN(C)[C@H]1CC[C@@H]1Cl C6H12ClN
C 0.22 0.18 0.24
C 0.94 1.32 -0.52
H 0.25 -2.41 -1.83
H 0.86 -0.20 1.05
C -0.74 1.24 0.79
H -1.98 -1.17 0.74
H 1.30 -0.99 -1.82
C 0.32 2.31 0.50
H 0.97 2.46 1.36
H -1.61 1.34 0.16
C 0.69 -1.65 -1.20
H -0.04 3.28 0.14
N -0.36 -0.88 -0.55
C -1.18 -1.75 0.28
H 2.02 1.28 -0.58
H 0.51 1.44 -1.51
H -1.62 -2.52 -0.34
H 1.36 -2.14 -0.47
Cl -1.30 1.09 2.47
H -0.59 -2.23 1.08

Vibrational wavenumbers, cm⁻¹: 76, 117, 175, 220, 258, 272, 296, 360, 375, 443, 499, 570, 742, 796, 898, 930, 949, 991, 1033, 1071, 1088, 1104, 1126, 1134, 1187, 1214, 1235, 1244, 1259, 1263, 1286, 1318, 1323, 1395, 1443, 1474, 1486, 1492, 1502, 1506, 1508, 1519, 2937, 2943, 2951, 3077, 3080, 3085, 3085, 3116, 3127, 3135, 3139, 3153
Zero-point energy: 460.6 kJ/mol
Entropy at 298.15 K (vibrations below 60 cm^-1 counted as 60): 384.1 J/(mol K)
Rotational constants (GHz): 2.469, 1.275, 0.895

COc1ccc(/C=C/OCC2CCC2)cc1, C14H18O2

34
COc1ccc(/C=C/OCC2CCC2)cc1 C14H18O2
C 1.30 -1.67 1.81
C 0.03 -0.33 0.17
C -3.58 3.01 -1.27
H 0.83 1.26 -0.97
H 4.65 -1.02 0.04
H -4.46 1.02 -1.18
C 4.90 -3.21 3.29
H 2.43 -2.81 3.24
H 4.31 -4.12 3.16
H -3.63 3.94 -3.33
H -2.40 -0.34 -1.11
H 0.37 -1.87 2.33
H 4.51 -2.65 4.15
C -0.05 0.73 -0.63
H 5.94 -3.48 3.47
C 3.70 -1.19 0.54
C 1.30 -0.89 0.66
H 2.56 -0.10 -0.89
H -4.00 1.03 -3.62
C 2.48 -2.21 2.34
C -3.45 1.71 -2.98
C 2.53 -0.67 0.03
H -5.12 3.12 -2.83
H -2.41 1.77 -3.32
C -3.51 1.48 -1.46
O 4.90 -2.42 2.12
O -1.16 1.31 -1.14
H -2.59 3.42 -1.13
C 3.69 -1.96 1.70
H -4.25 3.39 -0.50
C -2.40 0.71 -0.79
C -4.03 3.12 -2.74
H -0.87 -0.81 0.53
H -2.52 0.73 0.30

Vibrational wavenumbers, cm⁻¹: 23, 29, 51, 67, 103, 107, 125, 164, 190, 210, 260, 263, 292, 337, 390, 403, 425, 430, 506, 534, 552, 602, 648, 686, 729, 770, 778, 798, 810, 827, 849, 889, 905, 911, 942, 943, 946, 959, 974, 980, 996, 1029, 1085, 1119, 1129, 1130, 1157, 1183, 1195, 1201, 1208, 1214, 1252, 1256, 1263, 1269, 1272, 1278, 1282, 1316, 1318, 1336, 1348, 1368, 1394, 1416, 1452, 1480, 1484, 1491, 1506, 1510, 1518, 1520, 1555, 1622, 1662, 1695, 2998, 3020, 3043, 3058, 3066, 3069, 3074, 3087, 3118, 3129, 3139, 3157, 3173, 3183, 3189, 3199, 3205, 3219
Zero-point energy: 765.8 kJ/mol
Entropy at 298.15 K (vibrations below 60 cm^-1 counted as 60): 525.4 J/(mol K)
Rotational constants (GHz): 2.697, 0.144, 0.140